# Calculated enthalpies of homolysis (gas phase, 298.15 K, ±2 kJ/mol)

## C=Cc1cccc(OC)c1Cl

| bond | radicals formed | enthalpy of homolysis (kJ/mol) |
| --- | --- | --- |
| C-O | C=Cc1cccc([O])c1Cl + [CH3] | 266.8 |
| C-Cl | C=Cc1[c]c(OC)ccc1 + [Cl] | 392.2 |
| C-H | [CH2]Oc1cccc(C=C)c1Cl + [H] | 409.9 |
| C-O | C=Cc1ccc[c]c1Cl + C[O] | 424.7 |
| C-H | C=[C]c1cccc(OC)c1Cl + [H] | 431.6 |
| C-H | [CH]=Cc1cccc(OC)c1Cl + [H] | 463.8 |
| C-H | C=Cc1cc[c]c(OC)c1Cl + [H] | 471.7 |
| C-H | C=Cc1c[c]cc(OC)c1Cl + [H] | 472.4 |
| C-H | C=Cc1[c]ccc(OC)c1Cl + [H] | 472.9 |
| C-C | [CH]=C + COc1ccc[c]c1Cl | 487.6 |

## CC(=O)Nc1c(CN)cccc1C(C)=O

| bond | radicals formed | enthalpy of homolysis (kJ/mol) |
| --- | --- | --- |
| C-N | [CH2]c1cccc(C(C)=O)c1NC(C)=O + [NH2] | 317.5 |
| C-H | CC(=O)Nc1c([CH]N)cccc1C(C)=O + [H] | 343.5 |
| C-N | C[C]=O + CC(=O)c1cccc(CN)c1[NH] | 352.7 |
| C-C | CC(=O)Nc1c([C]=O)cccc1CN + [CH3] | 353.9 |
| C-C | [CH3] + CC(=O)c1cccc(CN)c1N[C]=O | 374.6 |
| C-C | CC(=O)Nc1[c]cccc1C(C)=O + [CH2]N | 388.9 |
| C-C | CC(=O)Nc1[c]cccc1CN + C[C]=O | 401.9 |
| C-H | [CH2]C(=O)c1cccc(CN)c1NC(C)=O + [H] | 403.6 |
| N-H | CC(=O)[N]c1c(CN)cccc1C(C)=O + [H] | 412.8 |
| C-H | [CH2]C(=O)Nc1c(CN)cccc1C(C)=O + [H] | 417.5 |
| N-H | CC(=O)Nc1c(C[NH])cccc1C(C)=O + [H] | 417.7 |
| C-N | CC([NH])=O + CC(=O)c1[c]c(CN)ccc1 | 460.4 |
| C-H | CC(=O)Nc1c(C(C)=O)[c]ccc1CN + [H] | 465.7 |
| C-H | CC(=O)Nc1c(CN)[c]ccc1C(C)=O + [H] | 470.9 |
| C-H | CC(=O)Nc1c(CN)c[c]cc1C(C)=O + [H] | 473.8 |

## CC(=O)Nc1cccc(C(F)(F)F)c1C(F)(F)F

| bond | radicals formed | enthalpy of homolysis (kJ/mol) |
| --- | --- | --- |
| C-N | C[C]=O + [NH]c1cccc(C(F)(F)F)c1C(F)(F)F | 356.7 |
| C-C | [CH3] + O=[C]Nc1cccc(C(F)(F)F)c1C(F)(F)F | 373.4 |
| C-H | [CH2]C(=O)Nc1cccc(C(F)(F)F)c1C(F)(F)F + [H] | 410.9 |
| N-H | CC(=O)[N]c1cccc(C(F)(F)F)c1C(F)(F)F + [H] | 418.9 |
| C-C | CC(=O)Nc1[c]c(C(F)(F)F)ccc1 + F[C](F)F | 427.5 |
| C-C | CC(=O)Nc1ccc[c]c1C(F)(F)F + F[C](F)F | 428.4 |
| C-N | CC([NH])=O + FC(F)(F)c1[c]cccc1C(F)(F)F | 448.5 |
| C-H | CC(=O)Nc1[c]ccc(C(F)(F)F)c1C(F)(F)F + [H] | 471.3 |
| C-H | CC(=O)Nc1c[c]cc(C(F)(F)F)c1C(F)(F)F + [H] | 475.1 |
| C-H | CC(=O)Nc1cc[c]c(C(F)(F)F)c1C(F)(F)F + [H] | 478.0 |
| C-F | CC(=O)Nc1cccc(C(F)(F)F)c1[C](F)F + [F] | 494.3 |
| C-F | CC(=O)Nc1cccc([C](F)F)c1C(F)(F)F + [F] | 500.9 |

## CC(=O)Nc1cccc(CO)c1C(C)C

| bond | radicals formed | enthalpy of homolysis (kJ/mol) |
| --- | --- | --- |
| C-C | C[CH]c1c(CO)cccc1NC(C)=O + [CH3] | 319.8 |
| C-N | C[C]=O + CC(C)c1c([NH])cccc1CO | 336.7 |
| C-O | [CH2]c1cccc(NC(C)=O)c1C(C)C + [OH] | 348.7 |
| C-H | CC(=O)Nc1cccc([CH]O)c1C(C)C + [H] | 358.9 |
| C-C | [CH3] + CC(C)c1c(CO)cccc1N[C]=O | 366.4 |
| C-H | C[C](C)c1c(CO)cccc1NC(C)=O + [H] | 373.4 |
| N-H | CC(=O)[N]c1cccc(CO)c1C(C)C + [H] | 392.2 |
| C-C | CC(=O)Nc1ccc[c]c1C(C)C + [CH2]O | 396.8 |
| C-C | CC(=O)Nc1[c]c(CO)ccc1 + C[CH]C | 404.4 |
| C-H | [CH2]C(=O)Nc1cccc(CO)c1C(C)C + [H] | 409.4 |
| C-H | [CH2]C(C)c1c(CO)cccc1NC(C)=O + [H] | 409.7 |
| C-N | CC([NH])=O + CC(C)c1[c]cccc1CO | 438.8 |
| O-H | CC(=O)Nc1cccc(C[O])c1C(C)C + [H] | 442.6 |
| C-H | CC(=O)Nc1[c]ccc(CO)c1C(C)C + [H] | 470.0 |
| C-H | CC(=O)Nc1cc[c]c(CO)c1C(C)C + [H] | 471.9 |
| C-H | CC(=O)Nc1c[c]cc(CO)c1C(C)C + [H] | 472.2 |

## CC(=O)Nc1cccc(F)c1O

| bond | radicals formed | enthalpy of homolysis (kJ/mol) |
| --- | --- | --- |
| C-N | C[C]=O + [NH]c1cccc(F)c1O | 333.3 |
| O-H | CC(=O)Nc1cccc(F)c1[O] + [H] | 340.9 |
| C-C | [CH3] + O=[C]Nc1cccc(F)c1O | 370.1 |
| N-H | CC(=O)[N]c1cccc(F)c1O + [H] | 396.7 |
| C-H | [CH2]C(=O)Nc1cccc(F)c1O + [H] | 409.8 |
| C-N | CC([NH])=O + Oc1[c]cccc1F | 471.5 |
| C-H | CC(=O)Nc1[c]ccc(F)c1O + [H] | 475.1 |
| C-H | CC(=O)Nc1c[c]cc(F)c1O + [H] | 475.5 |
| C-O | CC(=O)Nc1[c]c(F)ccc1 + [OH] | 480.0 |
| C-H | CC(=O)Nc1cc[c]c(F)c1O + [H] | 483.4 |
| C-F | CC(=O)Nc1ccc[c]c1O + [F] | 524.3 |

## CC(=O)Oc1c(C)cccc1Cl

| bond | radicals formed | enthalpy of homolysis (kJ/mol) |
| --- | --- | --- |
| C-O | C[C]=O + Cc1cccc(Cl)c1[O] | 311.9 |
| C-H | [CH2]c1cccc(Cl)c1OC(C)=O + [H] | 379.3 |
| C-C | [CH3] + Cc1cccc(Cl)c1O[C]=O | 397.3 |
| C-Cl | CC(=O)Oc1[c]cccc1C + [Cl] | 408.7 |
| C-H | [CH2]C(=O)Oc1c(C)cccc1Cl + [H] | 413.2 |
| C-O | CC([O])=O + Cc1[c]c(Cl)ccc1 | 424.1 |
| C-C | CC(=O)Oc1[c]cccc1Cl + [CH3] | 444.8 |
| C-H | CC(=O)Oc1c(C)c[c]cc1Cl + [H] | 473.9 |
| C-H | CC(=O)Oc1c(C)[c]ccc1Cl + [H] | 474.4 |
| C-H | CC(=O)Oc1c(Cl)[c]ccc1C + [H] | 480.1 |